**Bonds broken and formed (calculated, isolated molecules, 298.15 K, bond dissociation enthalpies in kJ/mol, ±1.8 kJ/mol)**

Brc1ncn[nH]1 + S -> Sc1ncn[nH]1 + Br; broken C-Br in Brc1ncn[nH]1 353, S-H in S 380; formed C-S in Sc1ncn[nH]1 389, Br-H in Br 365; ΔH 733 - 754 = -21 kJ/mol